# Enthalpies of isomers (computed, gas phase, 298.15 K)

## C18H33NO3S2 (±0.3 kcal/mol)

isomer                                                         enthalpy above the lowest of these (kcal/mol)
O=S(=O)(CC[C@@H]1CCCCC[C@@H]2[C@H]1CCC[C@@H]2NO)[C@H]1CCSC1    0.0
O=S(=O)(CC[C@@H]1CCCCC[C@@H]2[C@H]1CCC[C@H]2NO)[C@@H]1CCSC1    0.1
O=S(=O)(CC[C@@H]1CCCCC[C@@H]2[C@@H]1CCC[C@@H]2NO)[C@H]1CCSC1   2.3
O=S(=O)(CC[C@@H]1CCCCC[C@@H]2[C@@H]1CCC[C@@H]2NO)[C@@H]1CCSC1  3.4

## C13H21N5O4 (±0.3 kcal/mol)

isomer                                           enthalpy above the lowest of these (kcal/mol)
COc1nccnc1CN[C@@]1(C)N[C@H](/C=N/O)OC[C@H]1OC    0.0
COc1nccnc1CN[C@@]1(C)N[C@@H](/C=N\O)OC[C@H]1OC   7.2
COc1nccnc1CN[C@@]1(C)N[C@@H](/C=N/O)OC[C@@H]1OC  2.7
COc1nccnc1CN[C@@]1(C)N[C@@H](/C=N/O)OC[C@H]1OC   5.7

## C8H15NO2 (±0.5 kcal/mol)

isomer                       enthalpy above the lowest of these (kcal/mol)
COC(=O)[C@@H]1CCCNCC1        19.4
CC(=O)O[C@@H]1CCC[C@H](N)C1  0.0
CC(=O)O[C@@H]1CC[C@H](CN)C1  7.5
C=C(C)C[C@@H](C)OC(=O)CN     19.3

## C11H18N3O2P (±0.3 kcal/mol)

isomer                                       enthalpy above the lowest of these (kcal/mol)
CC(C)C[P@@](C)[C@H](Nc1ccccn1)[N+](=O)[O-]   0.0
CC(C)C[P@@](C)[C@@H](Nc1ccccn1)[N+](=O)[O-]  0.2

## C7H11NO (±0.19 kcal/mol)

isomer                  enthalpy above the lowest of these (kcal/mol)
COC[C@@H]1C[C@H]1CC#N   0.0
COC[C@@H]1C[C@@H]1CC#N  0.8

## C10H11BrO (±0.2 kcal/mol)

isomer                enthalpy above the lowest of these (kcal/mol)
Cc1ccc(CO/C=C\Br)cc1  0.0
Cc1ccc(CO/C=C/Br)cc1  0.3

## C10H16 (±0.2 kcal/mol)

isomer                      enthalpy above the lowest of these (kcal/mol)
C=C[C@@H]1CCC[C@@H](C=C)C1  1.7
C=C[C@@H]1CCC[C@H](C=C)C1   0.0

## C14H30N2O3Si (±0.3 kcal/mol)

isomer                                                   enthalpy above the lowest of these (kcal/mol)
CN(C)[C@@H]1CC[C@@H](NCO[C@@H]2COC[C@H]2[Si](C)(C)C)O1   0.0
CN(C)[C@@H]1CC[C@@H](NCO[C@@H]2COC[C@@H]2[Si](C)(C)C)O1  1.2
CN(C)[C@@H]1CC[C@@H](NCO[C@H]2COC[C@H]2[Si](C)(C)C)O1    0.7
CN(C)[C@@H]1CC[C@@H](NCO[C@H]2COC[C@@H]2[Si](C)(C)C)O1   4.3